Conformers (calculated, gas phase, atoms numbered as in the SMILES, hydrogens last, from a machine-learned potential, ±0.1 kcal/mol)

CNN[C@@]1(C(C)=O)[C@H](OC(F)(F)F)CCC[C@]1(C(=O)O)C(F)(F)Br

conformer	shape	energy above the lowest (kcal/mol)
1	C1-N2-N3-C4 102°; N2-N3-C4-C5 161°; N3-C4-C5-C6 -5°; C4-C8-O9-C10 140°; C8-O9-C10-F11 -66°; N3 on C4 equatorial; C5 on C4 axial; O9 on C8 equatorial; C18 on C17 axial; C21 on C17 equatorial	0.00
2	C1-N2-N3-C4 -153°; N2-N3-C4-C5 44°; N3-C4-C5-C6 31°; C4-C8-O9-C10 129°; C8-O9-C10-F11 179°; N3 on C4 equatorial; C5 on C4 axial; O9 on C8 equatorial; C18 on C17 axial; C21 on C17 equatorial; hydrogen bond N3-H···O19 2.12 Å	1.34
3	C1-N2-N3-C4 -158°; N2-N3-C4-C5 -160°; N3-C4-C5-C6 175°; C4-C8-O9-C10 142°; C8-O9-C10-F11 55°; N3 on C4 equatorial; C5 on C4 axial; O9 on C8 equatorial; C18 on C17 axial; C21 on C17 equatorial	2.82
4	C1-N2-N3-C4 122°; N2-N3-C4-C5 -48°; N3-C4-C5-C6 126°; C4-C8-O9-C10 152°; C8-O9-C10-F11 -168°; N3 on C4 axial; C5 on C4 equatorial; O9 on C8 axial; C18 on C17 equatorial; C21 on C17 axial; hydrogen bond N3-H···O19 2.06 Å	3.40
5	C1-N2-N3-C4 134°; N2-N3-C4-C5 -174°; N3-C4-C5-C6 155°; C4-C8-O9-C10 161°; C8-O9-C10-F11 81°; N3 on C4 equatorial; C5 on C4 axial; O9 on C8 equatorial; C18 on C17 axial; C21 on C17 equatorial	4.60

CCOC(=O)c1cccc(N)c1

conformer	shape	energy above the lowest (kcal/mol)
1	C1-C2-O3-C4 -179°; C2-O3-C4-O5 0°; O3-C4-C6-C7 2°; C9-C10-N11-H21 158°	0.00
2	C1-C2-O3-C4 82°; C2-O3-C4-O5 1°; O3-C4-C6-C7 0°; C9-C10-N11-H21 -158°	0.12
3	C1-C2-O3-C4 180°; C2-O3-C4-O5 1°; O3-C4-C6-C7 -179°; C9-C10-N11-H21 157°	0.24

O=C(COc1ccccc1)C(=O)CC(F)F

conformer	shape	energy above the lowest (kcal/mol)
1	O1-C2-C3-O4 -8°; C2-C3-O4-C5 -73°; C3-O4-C5-C6 -1°; O1-C2-C11-O12 -163°; C2-C11-C13-C14 53°	0.00
2	O1-C2-C3-O4 1°; C2-C3-O4-C5 78°; C3-O4-C5-C6 175°; O1-C2-C11-O12 176°; C2-C11-C13-C14 -161°	0.30
3	O1-C2-C3-O4 0°; C2-C3-O4-C5 -77°; C3-O4-C5-C6 -179°; O1-C2-C11-O12 176°; C2-C11-C13-C14 -167°	0.31
4	O1-C2-C3-O4 -1°; C2-C3-O4-C5 -178°; C3-O4-C5-C6 179°; O1-C2-C11-O12 -175°; C2-C11-C13-C14 166°	0.41
5	O1-C2-C3-O4 0°; C2-C3-O4-C5 76°; C3-O4-C5-C6 1°; O1-C2-C11-O12 -169°; C2-C11-C13-C14 57°	0.48

O=C(C[C@@H](c1c[nH]nn1)c1cnsn1)c1cccc2conc12

conformer	shape	energy above the lowest (kcal/mol)
1	O1-C2-C3-C4 -4°; C2-C3-C4-C5 169°; C3-C4-C5-C6 92°; C3-C4-C10-C11 116°; O1-C2-C15-C16 3°	0.00
2	O1-C2-C3-C4 -114°; C2-C3-C4-C5 57°; C3-C4-C5-C6 85°; C3-C4-C10-C11 86°; O1-C2-C15-C16 16°	0.34
3	O1-C2-C3-C4 9°; C2-C3-C4-C5 67°; C3-C4-C5-C6 -125°; C3-C4-C10-C11 -73°; O1-C2-C15-C16 -13°	0.47
4	O1-C2-C3-C4 109°; C2-C3-C4-C5 177°; C3-C4-C5-C6 -110°; C3-C4-C10-C11 -77°; O1-C2-C15-C16 -9°	1.00
5	O1-C2-C3-C4 -6°; C2-C3-C4-C5 -57°; C3-C4-C5-C6 152°; C3-C4-C10-C11 -84°; O1-C2-C15-C16 13°	1.75

COCC/N=C/c1ccc(N)cc1

conformer	shape	energy above the lowest (kcal/mol)
1	C1-O2-C3-C4 -174°; O2-C3-C4-N5 71°; C3-C4-N5-C6 -107°; N5-C6-C7-C8 1°; C9-C10-N11-H24 -26°	0.00
2	C1-O2-C3-C4 -180°; O2-C3-C4-N5 176°; C3-C4-N5-C6 120°; N5-C6-C7-C8 178°; C9-C10-N11-H24 25°	0.38
3	C1-O2-C3-C4 -179°; O2-C3-C4-N5 175°; C3-C4-N5-C6 123°; N5-C6-C7-C8 179°; C9-C10-N11-H24 -157°	0.39
4	C1-O2-C3-C4 -80°; O2-C3-C4-N5 178°; C3-C4-N5-C6 117°; N5-C6-C7-C8 0°; C9-C10-N11-H24 26°	1.54
5	C1-O2-C3-C4 -77°; O2-C3-C4-N5 -173°; C3-C4-N5-C6 -116°; N5-C6-C7-C8 -180°; C9-C10-N11-H24 -157°	1.67

OB(O)C=C=Cc1ccncc1

conformer	shape	energy above the lowest (kcal/mol)
1	H13-O1-B2-O3 0°; O1-B2-O3-H14 180°; O1-B2-C4-C5 -179°; C5-C6-C7-C8 -178°	0.00
2	H13-O1-B2-O3 -180°; O1-B2-O3-H14 -180°; O1-B2-C4-C5 -180°; C5-C6-C7-C8 -178°	2.49
3	H13-O1-B2-O3 0°; O1-B2-O3-H14 0°; O1-B2-C4-C5 178°; C5-C6-C7-C8 2°	4.10